Geometry (computed, gas phase, Å, at the energy minimum)

14
C3H5BrO4S
H -3.1089 0.8509 1.1115
C -1.2608 -0.1060 0.5958
H -1.7746 1.9697 0.7517
C -2.0384 1.0095 1.1814
O 0.3588 -0.9618 -0.8674
O 2.6799 -0.5413 -0.2017
Br -1.6810 1.1560 3.1006
C -0.3069 0.1203 -0.2969
H -1.4852 -1.1166 0.9075
H -0.0073 1.0896 -0.6678
O 1.8065 0.5585 -2.1192
S 1.7907 -0.7027 -1.4889
O 2.1221 -1.9077 -2.1407
H 2.9052 -1.4184 0.1341
SMILES: O=S(=O)(O)O/C=C/CBr

18
C5H9O3P
H 3.5032 -0.2888 -2.5067
H 2.1526 0.8519 -2.7706
C -1.4047 -0.5478 2.5690
C 2.4269 -0.1737 -2.5387
P -1.5674 -0.4824 0.7475
H -1.6415 1.5353 -0.6046
H -1.1670 -1.5657 2.8694
H -0.6235 0.1165 2.9356
H -0.7929 1.8571 0.9282
C -1.6280 1.3343 0.4628
C 0.6555 -0.4275 -1.0615
H -2.5553 1.7029 0.8997
O -0.1327 -0.0777 -1.9051
C 0.2115 -0.8157 0.3582
O 0.9692 -1.3875 1.1062
O 1.9668 -0.5226 -1.2251
H 1.9869 -0.8385 -3.2769
H -2.3598 -0.2699 3.0125
SMILES: COC(=O)C(=O)P(C)C